# Calculated deprotonation enthalpies of ON1C=CC=CC1 (isolated molecules, 298.15 K, ±1.8 kJ/mol)

ion formed: atom; deprotonation enthalpy (kJ/mol)
- [O-]N1C=CC=CC1: O; 1488